**Reaction enthalpies from bond strengths, computed (isolated molecules, 298.15 K, bond dissociation enthalpies in kJ/mol, from a machine-learned potential, ±1.9 kJ/mol)**

C[Si](C)(C)C=O + ClCl → Cl + C[Si](C)(C=O)CCl; broken H-C in C[Si](C)(C)C=O 420.4, Cl-Cl in ClCl 242.0; formed H-Cl in Cl 431.1, C-Cl in C[Si](C)(C=O)CCl 336.6; ΔH 662.4 - 767.7 = -105.3 kJ/mol